Calculated electron affinities of radicals (isolated molecules, 298.15 K, ±2 kJ/mol):

radical: anion, electron affinity (kJ/mol)
- [NH]Cc1ccc(S)nn1: [NH-]Cc1ccc(S)nn1, 135
- CON1CCC(C[O])C1: CON1CCC(C[O-])C1, 202
- NCc1ccc([S])nn1: NCc1ccc([S-])nn1, 279